**Conformers of C=Cc1csc([N+](=O)[O-])n1, computed (gas phase, atoms numbered as in the SMILES, hydrogens last, machine-learned potential, ±0.4 kJ/mol)**

conformer	shape	ΔE (kJ/mol)
1	C1-C2-C3-C4 180°; S5-C6-N7-O8 0°	0.00
2	C1-C2-C3-C4 1°; S5-C6-N7-O8 179°	5.96